**Calculated heats of reaction (gas phase, 298.15 K, from a machine-learned potential, ±3 kJ/mol)**

reaction	type	heat of reaction (kJ/mol)	ΔG (kJ/mol)
C#CCC(=O)CCO + hydrogen cyanide, C#N -> C#CCC(O)(C#N)CCO	addition of hydrogen cyanide to the carbonyl group	-52.1	-3.2